# Computed conformers (isolated molecules, atoms numbered as in the SMILES, hydrogens last, from a machine-learned potential, ±0.1 kcal/mol)

## COC(=O)[C@@H]1C[C@H](C(N)=O)[C@@H](C(N)=O)N1

conformer	shape	energy above the lowest (kcal/mol)
1	C1-O2-C3-O4 -8°; O2-C3-C5-C6 -66°; C6-C7-C8-N9 175°; C7-C8-N9-H23 172°; C7-C11-C12-N13 114°; hydrogen bond N9-H···O14 2.13 Å	0.00
2	C1-O2-C3-O4 -2°; O2-C3-C5-C6 -81°; C6-C7-C8-N9 178°; C7-C8-N9-H23 7°; C7-C11-C12-N13 128°; hydrogen bond N9-H···O14 1.96 Å	0.61
3	C1-O2-C3-O4 8°; O2-C3-C5-C6 100°; C6-C7-C8-N9 174°; C7-C8-N9-H23 173°; C7-C11-C12-N13 114°; hydrogen bond N9-H···O14 2.16 Å	2.20

## COC(=O)[C@@H]1C[C@H](C(N)=O)[C@H](C(N)=O)N1

conformer	shape	energy above the lowest (kcal/mol)
1	C1-O2-C3-O4 10°; O2-C3-C5-C6 -177°; C6-C7-C8-N9 -27°; C7-C8-N9-H23 -13°; C7-C11-C12-N13 71°; hydrogen bond N9-H···O4 1.92 Å; hydrogen bond N13-H···O10 2.15 Å	0.00
2	C1-O2-C3-O4 -5°; O2-C3-C5-C6 -56°; C6-C7-C8-N9 170°; C7-C8-N9-H23 173°; C7-C11-C12-N13 -148°; hydrogen bond N9-H···O14 2.02 Å; hydrogen bond N15-H···O4 2.14 Å	0.32
3	C1-O2-C3-O4 -2°; O2-C3-C5-C6 -85°; C6-C7-C8-N9 -153°; C7-C8-N9-H23 177°; C7-C11-C12-N13 -96°; hydrogen bond N9-H···O14 1.92 Å; hydrogen bond N13-H···O4 1.93 Å	1.19
4	C1-O2-C3-O4 0°; O2-C3-C5-C6 -55°; C6-C7-C8-N9 -178°; C7-C8-N9-H23 175°; C7-C11-C12-N13 -95°; hydrogen bond N9-H···O14 2.01 Å	3.58

## COC(=O)[C@@H]1C[C@@H]([C@@H](O)n2cncn2)C[C@@H]1Cl

conformer	shape	energy above the lowest (kcal/mol)
1	C1-O2-C3-O4 2°; O2-C3-C5-C6 176°; C6-C7-C8-O9 61°; C7-C8-O9-H26 170°; C7-C8-N10-C11 16°	0.00
2	C1-O2-C3-O4 3°; O2-C3-C5-C6 180°; C6-C7-C8-O9 176°; C7-C8-O9-H26 179°; C7-C8-N10-C11 -19°	0.38
3	C1-O2-C3-O4 2°; O2-C3-C5-C6 176°; C6-C7-C8-O9 173°; C7-C8-O9-H26 65°; C7-C8-N10-C11 124°	0.62
4	C1-O2-C3-O4 2°; O2-C3-C5-C6 177°; C6-C7-C8-O9 179°; C7-C8-O9-H26 -174°; C7-C8-N10-C11 -59°	0.94
5	C1-O2-C3-O4 2°; O2-C3-C5-C6 177°; C6-C7-C8-O9 58°; C7-C8-O9-H26 90°; C7-C8-N10-C11 92°; hydrogen bond O9-H···N14 2.18 Å	1.04

## COC(=O)[C@@H]1C[C@H]([C@@H](O)n2cncn2)C[C@@H]1Cl

conformer	shape	energy above the lowest (kcal/mol)
1	C1-O2-C3-O4 4°; O2-C3-C5-C6 -146°; C6-C7-C8-O9 -66°; C7-C8-O9-H26 23°; C7-C8-N10-C11 -135°; hydrogen bond O9-H···O4 1.82 Å	0.00
2	C1-O2-C3-O4 2°; O2-C3-C5-C6 175°; C6-C7-C8-O9 60°; C7-C8-O9-H26 65°; C7-C8-N10-C11 124°	2.26
3	C1-O2-C3-O4 2°; O2-C3-C5-C6 175°; C6-C7-C8-O9 -68°; C7-C8-O9-H26 22°; C7-C8-N10-C11 -132°	3.41
4	C1-O2-C3-O4 2°; O2-C3-C5-C6 176°; C6-C7-C8-O9 62°; C7-C8-O9-H26 -171°; C7-C8-N10-C11 -64°	3.50

## COC(=O)[C@@H]1C[C@@H](C)[C@@H](C(N)=O)C1

conformer	shape	energy above the lowest (kcal/mol)
1	C1-O2-C3-O4 -1°; O2-C3-C5-C6 -89°; C7-C9-C10-N11 -105°; C9-C10-N11-H25 2°	0.00
2	C1-O2-C3-O4 1°; O2-C3-C5-C6 -160°; C7-C9-C10-N11 -101°; C9-C10-N11-H25 9°	0.26
3	C1-O2-C3-O4 -1°; O2-C3-C5-C6 -83°; C7-C9-C10-N11 -83°; C9-C10-N11-H25 -176°	0.87
4	C1-O2-C3-O4 0°; O2-C3-C5-C6 -112°; C7-C9-C10-N11 -81°; C9-C10-N11-H25 -13°	0.91
5	C1-O2-C3-O4 1°; O2-C3-C5-C6 -150°; C7-C9-C10-N11 -83°; C9-C10-N11-H25 -11°	0.96

## COC(=O)[C@@H]1C[C@@H](C)[C@H](C(N)=O)C1

conformer	shape	energy above the lowest (kcal/mol)
1	C1-O2-C3-O4 -1°; O2-C3-C5-C6 -82°; C7-C9-C10-N11 -78°; C9-C10-N11-H25 7°; hydrogen bond N11-H···O4 2.02 Å	0.00
2	C1-O2-C3-O4 -1°; O2-C3-C5-C6 -94°; C7-C9-C10-N11 -103°; C9-C10-N11-H25 8°; hydrogen bond N11-H···O4 2.00 Å	1.17
3	C1-O2-C3-O4 8°; O2-C3-C5-C6 -178°; C7-C9-C10-N11 71°; C9-C10-N11-H25 -168°	2.61
4	C1-O2-C3-O4 1°; O2-C3-C5-C6 -173°; C7-C9-C10-N11 113°; C9-C10-N11-H25 -4°	2.89
5	C1-O2-C3-O4 -1°; O2-C3-C5-C6 -72°; C7-C9-C10-N11 -176°; C9-C10-N11-H25 171°	4.13